**Bond lengths and angles, calculated (gas phase, atoms numbered as in the SMILES, hydrogens last)**

**C=Cc1cccc(/C=C/COC)c1**

bond: length (Å)
C1=C2: 1.336
C2-C3: 1.469
C3:C4: 1.402
C4:C5: 1.385
C5:C6: 1.392
C6:C7: 1.395
C7-C8: 1.468
C8=C9: 1.337
C9-C10: 1.496
C10-O11: 1.416
O11-C12: 1.411
C7:C13: 1.399
C13:C3: 1.393

angle: value (degrees)
C1-C2-C3: 126.5
C2-C3-C4: 122.7
C2-C3-C13: 118.7
C4-C3-C13: 118.6
C3-C4-C5: 120.3
C4-C5-C6: 120.4
C5-C6-C7: 120.6
C6-C7-C8: 119.0
C6-C7-C13: 118.4
C8-C7-C13: 122.6
C7-C8-C9: 126.6
C8-C9-C10: 123.2
C9-C10-O11: 112.8
C10-O11-C12: 112.3

**C=Cc1cccc(/C=C\COC)c1**

bond: length (Å)
C1=C2: 1.337
C2-C3: 1.469
C3:C4: 1.396
C4:C5: 1.391
C5:C6: 1.387
C6:C7: 1.401
C7-C8: 1.471
C8=C9: 1.340
C9-C10: 1.495
C10-O11: 1.420
O11-C12: 1.410
C7:C13: 1.394
C13:C3: 1.398

angle: value (degrees)
C1-C2-C3: 126.3
C2-C3-C4: 119.2
C2-C3-C13: 122.2
C4-C3-C13: 118.7
C3-C4-C5: 120.7
C4-C5-C6: 120.1
C5-C6-C7: 120.3
C6-C7-C8: 119.5
C6-C7-C13: 119.0
C8-C7-C13: 121.5
C7-C8-C9: 126.5
C8-C9-C10: 125.1
C9-C10-O11: 109.9
C10-O11-C12: 110.8

**C=Cc1cccc(/C=C/OC)c1**

bond: length (Å)
C1=C2: 1.336
C2-C3: 1.469
C3:C4: 1.395
C4:C5: 1.391
C5:C6: 1.385
C6:C7: 1.403
C7-C8: 1.468
C8=C9: 1.340
C9-O10: 1.351
O10-C11: 1.415
C7:C12: 1.394
C12:C3: 1.398

angle: value (degrees)
C1-C2-C3: 126.8
C2-C3-C4: 118.8
C2-C3-C12: 122.7
C4-C3-C12: 118.5
C3-C4-C5: 120.4
C4-C5-C6: 120.4
C5-C6-C7: 120.4
C6-C7-C8: 122.8
C6-C7-C12: 118.4
C8-C7-C12: 118.8
C7-C8-C9: 123.6
C8-C9-O10: 127.4
C9-O10-C11: 116.0
C7-C12-C3: 121.9

**C=Cc1cccc(/C=C\OC)c1**

bond: length (Å)
C1=C2: 1.336
C2-C3: 1.469
C3:C4: 1.396
C4:C5: 1.390
C5:C6: 1.385
C6:C7: 1.403
C7-C8: 1.461
C8=C9: 1.340
C9-O10: 1.356
O10-C11: 1.419
C7:C12: 1.397
C12:C3: 1.397

angle: value (degrees)
C1-C2-C3: 126.5
C2-C3-C4: 118.7
C2-C3-C12: 122.2
C4-C3-C12: 119.1
C3-C4-C5: 120.4
C4-C5-C6: 120.0
C5-C6-C7: 120.8
C6-C7-C8: 117.9
C6-C7-C12: 118.5
C8-C7-C12: 123.7
C7-C8-C9: 129.4
C8-C9-O10: 124.2
C9-O10-C11: 113.8
C7-C12-C3: 121.2